Conformers, computed (isolated molecules, atoms numbered as in the SMILES, hydrogens last, ±0.004 eV)

N[C@H](CO)C(=O)OC[N+](=O)[O-]

{"conformer": "1", "shape": "H12-N1-C2-C3 -161°; N1-C2-C3-O4 58°; C2-C3-O4-H17 -46°; N1-C2-C5-O6 16°; C2-C5-O7-C8 -170°; hydrogen bond O4-H···N1 2.26 Å", "delta_e_ev": 0.000}
{"conformer": "2", "shape": "H12-N1-C2-C3 84°; N1-C2-C3-O4 55°; C2-C3-O4-H17 -44°; N1-C2-C5-O6 13°; C2-C5-O7-C8 177°; hydrogen bond O4-H···N1 2.22 Å", "delta_e_ev": 0.012}
{"conformer": "3", "shape": "H12-N1-C2-C3 45°; N1-C2-C3-O4 -53°; C2-C3-O4-H17 -77°; N1-C2-C5-O6 -150°; C2-C5-O7-C8 170°; hydrogen bond O4-H···O10 2.09 Å", "delta_e_ev": 0.052}
{"conformer": "4", "shape": "H12-N1-C2-C3 -168°; N1-C2-C3-O4 59°; C2-C3-O4-H17 -46°; N1-C2-C5-O6 102°; C2-C5-O7-C8 169°; hydrogen bond O4-H···N1 2.28 Å", "delta_e_ev": 0.062}
{"conformer": "5", "shape": "H12-N1-C2-C3 -44°; N1-C2-C3-O4 59°; C2-C3-O4-H17 -175°; N1-C2-C5-O6 27°; C2-C5-O7-C8 -170°", "delta_e_ev": 0.101}

N[C@H](Cc1ccccc1)C(=O)OCBr

{"conformer": "1", "shape": "H15-N1-C2-C3 64°; N1-C2-C3-C4 -58°; C2-C3-C4-C5 -87°; N1-C2-C10-O11 14°; C2-C10-O12-C13 -180°", "delta_e_ev": 0.000}
{"conformer": "2", "shape": "H15-N1-C2-C3 -179°; N1-C2-C3-C4 -63°; C2-C3-C4-C5 -90°; N1-C2-C10-O11 3°; C2-C10-O12-C13 175°", "delta_e_ev": 0.012}
{"conformer": "3", "shape": "H15-N1-C2-C3 62°; N1-C2-C3-C4 -61°; C2-C3-C4-C5 -88°; N1-C2-C10-O11 178°; C2-C10-O12-C13 180°", "delta_e_ev": 0.038}
{"conformer": "4", "shape": "H15-N1-C2-C3 -176°; N1-C2-C3-C4 180°; C2-C3-C4-C5 105°; N1-C2-C10-O11 -107°; C2-C10-O12-C13 -172°", "delta_e_ev": 0.069}
{"conformer": "5", "shape": "H15-N1-C2-C3 -178°; N1-C2-C3-C4 -67°; C2-C3-C4-C5 -93°; N1-C2-C10-O11 2°; C2-C10-O12-C13 -176°", "delta_e_ev": 0.076}

N[C@H](Cc1ccccc1)C(=O)OCC(F)(F)F

{"conformer": "1", "shape": "H18-N1-C2-C3 -179°; N1-C2-C3-C4 -66°; C2-C3-C4-C5 86°; N1-C2-C10-O11 1°; C2-C10-O12-C13 -178°", "delta_e_ev": 0.000}
{"conformer": "2", "shape": "H18-N1-C2-C3 178°; N1-C2-C3-C4 -62°; C2-C3-C4-C5 -93°; N1-C2-C10-O11 0°; C2-C10-O12-C13 173°", "delta_e_ev": 0.028}
{"conformer": "3", "shape": "H18-N1-C2-C3 66°; N1-C2-C3-C4 -175°; C2-C3-C4-C5 -80°; N1-C2-C10-O11 48°; C2-C10-O12-C13 -173°", "delta_e_ev": 0.066}
{"conformer": "4", "shape": "H18-N1-C2-C3 -74°; N1-C2-C3-C4 62°; C2-C3-C4-C5 -94°; N1-C2-C10-O11 -16°; C2-C10-O12-C13 177°", "delta_e_ev": 0.079}